Computed electron affinities of radicals (isolated molecules, 298.15 K, ±0.02 eV)

radical: anion, electron affinity (eV)
[CH2]C(=O)Oc1csc(CC)n1: [CH2-]C(=O)Oc1csc(CC)n1, 2.201